**Bond dissociation enthalpy by substituent, computed (isolated molecules, 298.15 K, from a machine-learned potential, ±0.02 eV)**

substituent	molecule	product	bond dissociation enthalpy (eV)
dihydroxyboryl	CC(=O)OC(CC1CCC1)B(O)O	CC([O])=O + OB(O)[CH]CC1CCC1	3.613
tert-butyl	CC(=O)OC(CC1CCC1)C(C)(C)C	CC([O])=O + CC(C)(C)[CH]CC1CCC1	3.945
4-chlorophenyl	CC(=O)OC(CC1CCC1)c1ccc(Cl)cc1	CC([O])=O + Clc1ccc([CH]CC2CCC2)cc1	3.424
cyclopropyl	CC(=O)OC(CC1CCC1)C1CC1	CC([O])=O + [CH](CC1CCC1)C1CC1	3.860
H	CC(=O)OCCC1CCC1	CC([O])=O + [CH2]CC1CCC1	3.877
bromo	CC(=O)OC(Br)CC1CCC1	CC([O])=O + Br[CH]CC1CCC1	3.818

substituent	molecule	product	bond dissociation enthalpy (eV)
allyl	C=CCCCCCC(=O)O	[CH2]CCC=C + [CH2]CC(=O)O	3.877
H	CCCCC(=O)O	[CH2]C + [CH2]CC(=O)O	3.854
carbamoyl	NC(=O)CCCCC(=O)O	[CH2]CC(N)=O + [CH2]CC(=O)O	3.916
nitro	O=C(O)CCCC[N+](=O)[O-]	[CH2]CC(=O)O + [CH2]C[N+](=O)[O-]	3.966
hydroxy	O=C(O)CCCCO	[CH2]CC(=O)O + [CH2]CO	3.967
4-methylphenyl	Cc1ccc(CCCCC(=O)O)cc1	[CH2]Cc1ccc(C)cc1 + [CH2]CC(=O)O	3.907
acetoxy	CC(=O)OCCCCC(=O)O	[CH2]COC(C)=O + [CH2]CC(=O)O	3.930
cyanomethyl	N#CCCCCCC(=O)O	[CH2]CCC#N + [CH2]CC(=O)O	3.905
cyclopropyl	O=C(O)CCCCC1CC1	[CH2]CC(=O)O + [CH2]CC1CC1	3.877